# Computed enthalpies of homolysis (gas phase, 298.15 K, ±0.5 kcal/mol)

## O=CCC(CCO)C1CCC1

bond	radicals formed	enthalpy of homolysis (kcal/mol)
C-C	[CH]=O (formyl radical) + [CH2]C(CCO)C1CCC1	83.6
C-C	[CH2]C=O + OCC[CH]C1CCC1	81.2
C-C	O=CC[CH]C1CCC1 + [CH2]CO	87.6
C-C	[CH2]C(CC=O)C1CCC1 + [CH2]O	86.2
C-O	[CH2]CC(CC=O)C1CCC1 + [OH] (hydroxyl radical)	94.0
C-C	O=CC[CH]CCO + [CH]1CCC1	86.7
C-H	O=[C]CC(CCO)C1CCC1 + [H] (hydrogen atom)	89.0
C-H	O=C[CH]C(CCO)C1CCC1 + [H] (hydrogen atom)	90.1
C-H	O=CC[C](CCO)C1CCC1 + [H] (hydrogen atom)	93.3
C-H	O=CCC([CH]CO)C1CCC1 + [H] (hydrogen atom)	99.2
C-H	O=CCC(C[CH]O)C1CCC1 + [H] (hydrogen atom)	92.2
O-H	[O]CCC(CC=O)C1CCC1 + [H] (hydrogen atom)	104.2
C-H	O=CCC(CCO)[C]1CCC1 + [H] (hydrogen atom)	97.9
C-H	O=CCC(CCO)C1[CH]CC1 + [H] (hydrogen atom)	100.6
C-H	O=CCC(CCO)C1C[CH]C1 + [H] (hydrogen atom)	101.0

## O=CCC(CCl)CC(F)F

bond	radicals formed	enthalpy of homolysis (kcal/mol)
C-C	[CH]=O (formyl radical) + [CH2]C(CCl)CC(F)F	84.5
C-C	[CH2]C=O + FC(F)C[CH]CCl	81.5
C-C	O=CC[CH]CC(F)F + [CH2]Cl	87.6
C-Cl	[CH2]C(CC=O)CC(F)F + [Cl] (chlorine atom)	85.6
C-C	O=CC[CH]CCl + [CH2]C(F)F	89.9
C-C	[CH2]C(CCl)CC=O + F[CH]F	95.6
C-F	O=CCC(CCl)C[CH]F + [F] (fluorine atom)	120.5
C-H	O=[C]CC(CCl)CC(F)F + [H] (hydrogen atom)	89.9
C-H	O=C[CH]C(CCl)CC(F)F + [H] (hydrogen atom)	92.3
C-H	O=CC[C](CCl)CC(F)F + [H] (hydrogen atom)	97.9
C-H	O=CCC([CH]Cl)CC(F)F + [H] (hydrogen atom)	97.6
C-H	O=CCC([CH]C(F)F)CCl + [H] (hydrogen atom)	101.8
C-H	O=CCC(CCl)C[C](F)F + [H] (hydrogen atom)	100.7